Tautomers (computed, isolated molecules, 298.15 K, ±2 kJ/mol)

tautomer A: tautomer B; ΔH (A to B) (kJ/mol); ΔG (A to B) (kJ/mol)
C1=CC(=C2C=CNC=C2)N=C1: c1c[nH]c(-c2ccncc2)c1; -83.4; -84.0
C1=NC(c2ccncc2)=CC1: c1c[nH]c(-c2ccncc2)c1; -61.6; -61.2
C#CC1=CC2=CC=CC(C(=O)O)C2=N1: C#Cc1cc2cccc(C(=O)O)c2[nH]1; -167.5; -166.3